## Enthalpies of homolysis, computed (isolated molecules, 298.15 K, ±0.5 kcal/mol)

### N#Cc1ccc(COS(=O)(=O)O)cc1

bond: radicals formed | enthalpy of homolysis (kcal/mol)
C-O: [CH2]c1ccc(C#N)cc1 + [O]S(=O)(=O)O | 75.6
O-S: N#Cc1ccc(C[O])cc1 + O=[S](=O)O | 83.7
C-H: N#Cc1ccc([CH]OS(=O)(=O)O)cc1 + [H] (hydrogen atom) | 87.2
O-S: N#Cc1ccc(CO[S](=O)=O)cc1 + [OH] (hydroxyl radical) | 92.8
C-C: N#Cc1cc[c]cc1 + [CH2]OS(=O)(=O)O | 103.7
O-H: N#Cc1ccc(COS([O])(=O)=O)cc1 + [H] (hydrogen atom) | 109.7
C-H: N#Cc1c[c]c(COS(=O)(=O)O)cc1 + [H] (hydrogen atom) | 113.8
C-H: N#Cc1[c]cc(COS(=O)(=O)O)cc1 + [H] (hydrogen atom) | 114.9
C-C: [C]#N + O=S(=O)(O)OCc1cc[c]cc1 | 132.3

### NCOS(=O)(=O)O

O-S: NC[O] + O=[S](=O)O | 86.4
C-O: [CH2]N + [O]S(=O)(=O)O | 90.7
O-S: NCO[S](=O)=O + [OH] (hydroxyl radical) | 94.6
C-N: [NH2] (amino radical) + [CH2]OS(=O)(=O)O | 95.4
C-H: N[CH]OS(=O)(=O)O + [H] (hydrogen atom) | 98.7
N-H: [NH]COS(=O)(=O)O + [H] (hydrogen atom) | 103.1
O-H: NCOS([O])(=O)=O + [H] (hydrogen atom) | 109.8

### O=C(O)CCOS(=O)(=O)O

O-S: [O]CCC(=O)O + O=[S](=O)O | 88.1
C-C: [CH2]C(=O)O + [CH2]OS(=O)(=O)O | 91.3
C-O: [CH2]CC(=O)O + [O]S(=O)(=O)O | 93.3
C-C: O=[C]O + [CH2]COS(=O)(=O)O | 96.5
O-S: O=C(O)CCO[S](=O)=O + [OH] (hydroxyl radical) | 96.5
C-H: O=C(O)[CH]COS(=O)(=O)O + [H] (hydrogen atom) | 97.5
C-H: O=C(O)C[CH]OS(=O)(=O)O + [H] (hydrogen atom) | 99.0
C-O: O=[C]CCOS(=O)(=O)O + [OH] (hydroxyl radical) | 112.7
O-H: [O]S(=O)(=O)OCCC(=O)O + [H] (hydrogen atom) | 112.7
O-H: [O]C(=O)CCOS(=O)(=O)O + [H] (hydrogen atom) | 113.6

### O=CCOS(=O)(=O)O

C-O: [CH2]C=O + [O]S(=O)(=O)O | 83.3
C-C: [CH]=O (formyl radical) + [CH2]OS(=O)(=O)O | 85.6
O-S: [O]CC=O + O=[S](=O)O | 86.9
C-H: O=C[CH]OS(=O)(=O)O + [H] (hydrogen atom) | 88.7
C-H: O=[C]COS(=O)(=O)O + [H] (hydrogen atom) | 92.4
O-S: O=CCO[S](=O)=O + [OH] (hydroxyl radical) | 95.8
O-H: [O]S(=O)(=O)OCC=O + [H] (hydrogen atom) | 113.8